## Geometry, calculated (gas phase, Å, at the energy minimum)

22
C7H12N2O
H 1.6939 -0.3659 -0.5525
H -0.9348 1.5991 -2.0883
H 1.3875 0.2928 1.0547
H 1.0886 2.4721 0.7207
N -0.3927 0.2921 3.5507
H 1.7190 2.2480 -0.9267
H -1.8202 -0.3714 0.8286
O -1.3792 -2.6690 -0.8009
H -1.6545 -1.9093 1.6687
C -0.3608 0.7472 -1.7297
N 0.0799 1.0045 -0.3701
H 0.4843 0.5855 -2.4173
C -1.1320 -0.9950 1.3956
C 0.8969 -0.0736 0.1534
H 0.7807 -1.9487 1.1183
C 0.8080 2.2613 -0.3092
H 0.1675 3.0663 -0.6638
C 0.0920 -1.3186 0.5419
H 0.5223 -2.3458 -1.3690
C -0.2916 -2.1724 -0.6410
H -1.0107 -0.1250 -1.7701
C -0.7441 -0.2743 2.6060

Structure: CN(C)C[C@H](C=O)CC#N